Geometry (calculated, isolated molecules, Å, at the energy minimum)

**NC(=O)[C@@H]1CCCO[C@@]2(S)CC[C@H]([N+](=O)[O-])CO[C@]2(Br)C1, C12H19BrN2O5S**

40
C12H19BrN2O5S
S -0.85 -1.07 1.68
H -1.42 0.66 -5.02
H 2.00 1.18 3.60
C 0.63 2.43 2.56
C 0.89 -2.73 0.02
O -0.93 3.91 3.44
H 1.42 2.73 0.60
N -0.70 2.73 3.23
H -1.90 0.00 -0.58
H -1.58 -2.84 -2.42
H 2.42 0.66 1.19
H -1.28 0.11 2.13
Br 1.62 1.25 -1.41
H -0.09 0.82 -3.92
H 0.25 -2.96 0.87
C -1.49 -0.62 -3.44
C 0.20 -3.14 -1.28
C 1.16 1.04 2.92
C 1.64 0.17 1.76
O -1.47 1.82 3.47
C -1.03 0.25 -1.18
C 0.60 -0.37 0.77
O -2.53 -1.17 -3.74
H 0.40 0.51 3.48
H -0.01 3.70 0.97
H 0.34 -0.86 -2.41
H 1.81 -3.29 0.14
H 0.93 -3.07 -2.09
C -0.72 -0.91 -2.15
C 0.07 0.70 -0.23
H 1.27 3.22 2.94
H 2.09 -0.72 2.20
H -1.27 1.15 -1.75
O 1.25 -1.35 -0.00
H -0.07 -4.19 -1.18
C -1.04 -2.32 -1.63
H -1.71 -2.27 -0.78
O -0.43 1.82 0.41
C 0.44 2.72 1.08
N -0.91 0.32 -4.23

Rotational constants (GHz): 0.365, 0.180, 0.165

**NC(=O)[C@@H]1CCCO[C@]2(S)CC[C@@H]([N+](=O)[O-])CO[C@]2(Br)C1, C12H19BrN2O5S**

40
C12H19BrN2O5S
C 0.80 -0.88 0.22
H 0.35 2.58 -2.24
H -0.85 -2.02 2.20
C -1.69 -1.80 1.54
C -0.52 -3.06 -0.35
S 1.66 -1.98 1.40
O -0.77 4.50 -0.61
C -1.81 -2.80 0.41
H 0.16 -3.64 0.29
O -2.06 -4.39 2.10
C 1.10 2.67 -1.46
C 0.43 2.47 -0.10
C -0.57 1.30 -0.05
H -0.75 -3.69 -1.21
H 1.00 -2.12 -1.49
H -1.54 1.66 0.30
Br 0.23 0.70 2.64
H -0.75 0.93 -1.07
O -2.85 -4.86 0.13
N -0.55 3.96 1.57
H 1.46 3.70 -1.52
H 3.10 1.94 -1.08
H -0.32 3.25 2.24
O 1.80 -0.02 -0.27
N -2.29 -4.13 0.93
C 1.93 0.28 -1.66
H -1.18 4.69 1.83
H 2.72 -0.35 -2.08
H 2.37 -0.99 1.95
H -2.60 -1.77 2.13
C -0.31 0.06 0.82
H 2.64 1.95 -2.77
H -0.51 -1.22 -1.47
O -1.55 -0.53 0.92
C 0.18 -1.80 -0.85
H 1.01 0.07 -2.20
C 2.27 1.74 -1.76
C -0.35 3.74 0.24
H -2.59 -2.47 -0.28
H 1.20 2.33 0.66

Rotational constants (GHz): 0.388, 0.162, 0.149

**CN(CC(F)(F)F)c1nn[nH]n1, C4H6F3N5**

18
C4H6F3N5
C 1.11 0.66 1.29
N -2.71 1.48 0.19
C 0.94 -1.93 -0.48
H 2.19 0.56 1.19
H 0.76 -0.06 2.04
H 0.88 1.66 1.65
N 0.50 0.46 -0.01
N -1.54 0.52 -1.26
N -1.54 1.36 0.82
C 1.07 -0.49 -0.93
H 0.57 -0.40 -1.89
H 2.13 -0.28 -1.05
H -3.52 1.89 0.62
F -0.32 -2.26 -0.21
F 1.40 -2.75 -1.43
C -0.83 0.76 -0.13
N -2.74 0.99 -1.03
F 1.65 -2.17 0.63

Rotational constants (GHz): 1.902, 0.621, 0.538

**FCSCOc1ccccc1, C8H9FOS**

20
C8H9FOS
C -0.37 -1.89 0.28
C 0.35 -2.87 -0.38
H -2.40 3.10 -1.28
H -1.32 -2.10 0.74
C 1.58 -2.58 -0.96
H -2.53 1.69 -0.19
H 3.04 -1.05 -1.31
H -0.79 2.04 2.00
C -0.18 1.61 1.22
C 0.15 -0.60 0.37
S -0.34 2.63 -0.27
H 2.14 -3.35 -1.48
H 0.87 1.64 1.51
H -0.06 -3.87 -0.45
O -0.63 0.29 1.07
H 1.78 0.71 -0.17
F -2.64 3.49 0.68
C -2.12 2.69 -0.32
C 2.09 -1.29 -0.87
C 1.38 -0.29 -0.20

Rotational constants (GHz): 2.487, 0.463, 0.428